# Bonds broken and formed, calculated (isolated molecules, 298.15 K, bond dissociation enthalpies in kJ/mol, machine-learned potential, ±2 kJ/mol)

CC(=O)[SiH3] + OO → O=C(O)[SiH3] + CO
Broken: C-C in CC(=O)[SiH3] 315.1, O-O in OO 209.5
Formed: C-O in O=C(O)[SiH3] 426.5, C-O in CO 384.1
ΔH = 524.6 - 810.6 = -286.0 kJ/mol

CCCC(O)(C#N)c1ccncc1 + Br → CCCC(O)(Br)C#N + c1ccncc1
Broken: C-C in CCCC(O)(C#N)c1ccncc1 369.9, Br-H in Br 364.7
Formed: C-Br in CCCC(O)(Br)C#N 232.5, C-H in c1ccncc1 468.2
ΔH = 734.6 - 700.7 = 33.9 kJ/mol